Tautomeric equilibria, computed (isolated molecules, 298.15 K, machine-learned potential, ±2 kJ/mol)

| tautomer A | tautomer B | ΔH (A to B) (kJ/mol) | ΔG (A to B) (kJ/mol) | B at equilibrium (%) |
| --- | --- | --- | --- | --- |
| NC(C(=O)NCCO)c1ccco1 | N=C(c1ccco1)C(O)NCCO | 74 | 74 | <1 |
| NC(C(=O)NCCO)c1ccco1 | NC(C(O)=NCCO)c1ccco1 | 54 | 53 | <1 |
| NC(C(=O)NCCO)c1ccco1 | NC(=C(O)NCCO)c1ccco1 | 86 | 86 | <1 |